Calculated deprotonation enthalpies (gas phase, 298.15 K, ±2 kJ/mol)

Nc1ccc(N(CO)C(=O)O)cc1

ion formed: atom; deprotonation enthalpy (kJ/mol)
Nc1ccc(N(CO)C(=O)[O-])cc1: O; 1397
[NH-]c1ccc(N(CO)C(=O)O)cc1: N; 1479

Nc1ccc(N(O)C(=O)O)cc1

Nc1ccc(N(O)C(=O)[O-])cc1: O; 1362
Nc1ccc(N([O-])C(=O)O)cc1: O; 1386
[NH-]c1ccc(N(O)C(=O)O)cc1: N; 1465

O=C(O)CNC(=O)O

O=C([O-])CNC(=O)O: O; 1360
O=C(O)CNC(=O)[O-]: O; 1360
O=C(O)C[N-]C(=O)O: N; 1416
O=C(O)[CH-]NC(=O)O: C; 1463

O=C(O)N(Br)c1ccc(C(F)(F)F)cc1

O=C([O-])N(Br)c1ccc(C(F)(F)F)cc1: O; 1346

O=C(O)N(C(=O)O)C(F)(F)F

O=C([O-])N(C(=O)O)C(F)(F)F: O; 1277

O=C(O)N(CCO)c1ccc(F)cc1

O=C([O-])N(CCO)c1ccc(F)cc1: O; 1373

O=C(O)N(CF)B(O)O

O=C([O-])N(CF)B(O)O: O; 1363

O=C(O)N(CF)c1ccncc1

O=C([O-])N(CF)c1ccncc1: O; 1357